Geometry and vibrations, computed (isolated molecules, Å, at the energy minimum)

C#C/C(=C/C(F)F)C1CC1, C8H8F2:

Harmonic vibrations (cm^-1): 8, 58, 103, 131, 158, 216, 301, 341, 390, 447, 512, 570, 624, 630, 648, 664, 748, 794, 836, 866, 922, 946, 1026, 1061, 1080, 1089, 1102, 1123, 1164, 1207, 1228, 1253, 1331, 1372, 1408, 1441, 1471, 1510, 1691, 2161, 3131, 3153, 3156, 3197, 3207, 3242, 3255, 3460
Zero-point energy: 361.5 kJ/mol
Entropy at 298.15 K (vibrations below 60 cm^-1 counted as 60): 416.6 J/(mol K)
Rotational constants (GHz): 2.077, 0.756, 0.643

18
C8H8F2
C -1.9335 0.0972 -2.2167
C -0.9902 0.1460 -1.4652
C 0.1026 0.1874 -0.5374
C 1.2885 0.6485 -0.9714
C 2.5161 0.7651 -0.1454
F 3.0818 1.9868 -0.3491
F 3.4400 -0.1560 -0.5433
C -0.1752 -0.2977 0.8351
C -1.5237 -0.0402 1.4636
C -1.1568 -1.4263 1.0431
H -2.7492 0.0604 -2.8955
H 1.4004 0.9657 -1.9991
H 2.3684 0.6442 0.9238
H 0.6647 -0.2890 1.5109
H -1.5341 0.1938 2.5166
H -2.2494 0.4852 0.8621
H -1.6386 -1.8220 0.1625
H -0.9118 -2.1491 1.8053

C#C/C(=C\C(F)F)C1CC1, C8H8F2:

Harmonic vibrations (cm^-1): 38, 54, 93, 123, 152, 200, 296, 333, 409, 477, 500, 547, 587, 639, 662, 662, 773, 807, 842, 870, 909, 948, 1039, 1056, 1082, 1086, 1119, 1134, 1176, 1190, 1204, 1238, 1310, 1381, 1420, 1426, 1474, 1517, 1697, 2158, 3128, 3150, 3157, 3167, 3202, 3239, 3251, 3459
Zero-point energy: 361.1 kJ/mol
Entropy at 298.15 K (vibrations below 60 cm^-1 counted as 60): 418.8 J/(mol K)
Rotational constants (GHz): 1.822, 0.830, 0.660

18
C8H8F2
C -2.3524 -1.7539 0.2779
C -1.3181 -1.1403 0.1723
C -0.1000 -0.4077 -0.0211
C 0.8417 -0.3467 0.9313
C 0.7078 -0.9927 2.2615
F 1.7041 -1.9062 2.4333
F 0.8688 -0.0620 3.2442
C 0.0243 0.2654 -1.3417
C 0.9616 1.4133 -1.5585
C -0.5198 1.6626 -1.5022
H -3.2577 -2.2989 0.3830
H 1.7677 0.1841 0.7588
H -0.2454 -1.4923 2.4155
H -0.1410 -0.3946 -2.1826
H 1.4526 1.4746 -2.5171
H 1.5519 1.7590 -0.7244
H -0.9055 2.1385 -0.6131
H -1.0409 1.8977 -2.4169